Geometry (calculated, isolated molecules, Å, at the energy minimum):

24
C9H11N3S
H 2.843 0.629 -2.535
C -3.612 0.509 0.065
N -1.230 0.029 0.581
H -1.451 -0.311 1.499
C -0.306 0.577 -1.339
C -0.010 0.105 -0.052
H -3.812 1.497 0.482
H 1.475 -0.554 1.373
C -2.173 0.436 -0.323
H 3.579 -0.104 2.154
C 2.302 0.008 -0.548
C 1.284 -0.192 0.374
H 0.526 1.136 -3.249
H 5.003 -1.076 1.751
S 4.003 -0.299 -0.212
H -3.960 -1.405 0.697
C 3.968 -0.870 1.488
H -4.209 0.413 -0.844
C 2.020 0.486 -1.848
N -1.672 0.771 -1.482
C 0.731 0.771 -2.253
H 3.389 -1.786 1.586
H -4.792 -0.289 1.531
N -3.898 -0.481 1.104
SMILES: CSc1ccc2nc(CN)[nH]c2c1

32
C15H14N2S
H 1.435 2.678 2.367
C -0.309 1.445 2.537
H 0.312 0.857 0.054
S 0.683 -2.671 -4.395
C -1.750 3.799 2.068
C 0.663 -2.420 -2.652
C 0.511 -1.004 -5.033
C -1.705 1.428 2.499
H -2.307 4.708 1.891
H -2.228 0.492 2.651
C 0.657 -2.304 0.129
H 1.347 -0.376 -4.731
C 0.462 0.166 2.737
C 0.768 -3.593 -1.871
H 0.514 -1.100 -6.116
H 0.167 4.757 1.951
H 1.485 0.397 3.041
H 0.845 -4.453 0.097
C -2.421 2.595 2.269
C 0.766 -3.551 -0.491
C 0.553 -1.172 -2.052
H 0.850 -4.545 -2.379
H 0.022 -0.442 3.526
N 0.619 -1.977 1.477
H 0.472 -0.262 -2.628
C -0.361 3.826 2.101
N 0.468 -0.117 0.248
H -3.501 2.568 2.249
C 0.353 2.653 2.334
C 0.505 -0.676 1.501
C 0.556 -1.150 -0.658
H -0.430 -0.556 -4.720
SMILES: CSc1ccc2nc(Cc3ccccc3)[nH]c2c1

27
C10H13N3S
H 1.603 2.026 0.934
H 2.412 -3.703 -2.146
H -1.116 -3.413 -1.752
H 2.113 -0.439 -0.548
H -0.086 -4.360 -0.673
C 0.318 -1.572 -0.736
H 2.502 -3.265 -0.431
N 1.139 -0.541 -0.343
H -1.943 4.665 0.951
H -2.988 0.022 0.947
H 0.217 -4.374 -2.426
C -0.942 -0.208 0.318
H 2.796 -2.056 -1.702
C 0.340 0.366 0.334
C -1.998 0.453 0.940
N 0.782 -2.610 -1.497
N -0.926 -1.423 -0.349
C 2.195 -2.920 -1.425
C -0.892 4.898 1.101
C -0.102 -3.759 -1.588
S -0.171 3.797 2.341
H -2.529 2.199 2.064
C 0.617 1.584 0.934
H -0.800 5.911 1.485
C -0.451 2.238 1.549
H -0.354 4.816 0.160
C -1.735 1.669 1.557
SMILES: CSc1ccc2nc(N(C)C)[nH]c2c1